Computed proton affinities (isolated molecules, 298.15 K, machine-learned potential, ±0.03 eV)

NC(=O)CNC(=O)c1cccc([N+](=O)[O-])c1:

{"ion_formed": "NC(=O)CNC(=[OH+])c1cccc([N+](=O)[O-])c1", "atom": "O", "proton_affinity_ev": 9.415}
{"ion_formed": "NC(=[OH+])CNC(=O)c1cccc([N+](=O)[O-])c1", "atom": "O", "proton_affinity_ev": 9.413}

NC(=O)c1cccc(C(=O)NCBr)c1:

{"ion_formed": "NC(=[OH+])c1cccc(C(=O)NCBr)c1", "atom": "O", "proton_affinity_ev": 9.115}
{"ion_formed": "NC(=O)c1cccc(C(=[OH+])NCBr)c1", "atom": "O", "proton_affinity_ev": 9.078}

NC(=O)c1cccc(C(=O)NCC2CC2)c1:

{"ion_formed": "NC(=O)c1cccc(C(=[OH+])NCC2CC2)c1", "atom": "O", "proton_affinity_ev": 9.525}
{"ion_formed": "NC(=[OH+])c1cccc(C(=O)NCC2CC2)c1", "atom": "O", "proton_affinity_ev": 9.284}

NC(=O)c1cccc(C(=O)NCO)c1:

{"ion_formed": "NC(=O)c1cccc(C(=[OH+])NCO)c1", "atom": "O", "proton_affinity_ev": 9.154}
{"ion_formed": "NC(=[OH+])c1cccc(C(=O)NCO)c1", "atom": "O", "proton_affinity_ev": 9.131}

NCCNC(=O)c1cccc(C(=O)O)c1:

{"ion_formed": "[NH3+]CCNC(=O)c1cccc(C(=O)O)c1", "atom": "N", "proton_affinity_ev": 10.057}
{"ion_formed": "NCCNC(=[OH+])c1cccc(C(=O)O)c1", "atom": "O", "proton_affinity_ev": 9.557}

NCCNC(=O)c1cccc(C2CC2)c1:

{"ion_formed": "[NH3+]CCNC(=O)c1cccc(C2CC2)c1", "atom": "N", "proton_affinity_ev": 10.155}
{"ion_formed": "NCCNC(=[OH+])c1cccc(C2CC2)c1", "atom": "O", "proton_affinity_ev": 9.825}

NCCNC(=O)c1cccc(C=O)c1:

{"ion_formed": "[NH3+]CCNC(=O)c1cccc(C=O)c1", "atom": "N", "proton_affinity_ev": 10.014}

NCCNC(=O)c1cccc(CO)c1:

{"ion_formed": "[NH3+]CCNC(=O)c1cccc(CO)c1", "atom": "N", "proton_affinity_ev": 10.223}
{"ion_formed": "NCCNC(=[OH+])c1cccc(CO)c1", "atom": "O", "proton_affinity_ev": 9.830}